**Calculated electron affinities of radicals (gas phase, 298.15 K, from a machine-learned potential, ±0.5 kcal/mol)**

{"radical": "O=C1[N]C(Br)C1[N+](=O)[O-]", "anion": "O=C1[N-]C(Br)C1[N+](=O)[O-]", "electron_affinity_kcal_per_mol": 100.5}
{"radical": "[CH2]C(=O)Oc1cnc(SC)cn1", "anion": "[CH2-]C(=O)Oc1cnc(SC)cn1", "electron_affinity_kcal_per_mol": 57.4}
{"radical": "C=C[C]1CC(SC)CCC1=O", "anion": "C=C[C-]1CC(SC)CCC1=O", "electron_affinity_kcal_per_mol": 45.4}
{"radical": "C=CC1CC(SC)C[CH]C1=O", "anion": "C=CC1CC(SC)C[CH-]C1=O", "electron_affinity_kcal_per_mol": 45.5}
{"radical": "[NH]C(=O)CC(O)Cc1ccccc1", "anion": "[NH-]C(=O)CC(O)Cc1ccccc1", "electron_affinity_kcal_per_mol": 81.0}
{"radical": "NC(=O)[CH]C(O)Cc1ccccc1", "anion": "NC(=O)[CH-]C(O)Cc1ccccc1", "electron_affinity_kcal_per_mol": 46.8}
{"radical": "NC(=O)CC([O])Cc1ccccc1", "anion": "NC(=O)CC([O-])Cc1ccccc1", "electron_affinity_kcal_per_mol": 69.1}
{"radical": "[C]#Cc1cscc1Cl", "anion": "[C-]#Cc1cscc1Cl", "electron_affinity_kcal_per_mol": 76.5}